Conformers of C=CCSSCC(=O)O, computed (gas phase, atoms numbered as in the SMILES, hydrogens last, machine-learned potential, ±0.4 kJ/mol)

conformer	shape	relative energy (kJ/mol)
1	C1-C2-C3-S4 116°; C2-C3-S4-S5 -55°; C3-S4-S5-C6 -83°; S4-S5-C6-C7 90°; S5-C6-C7-O8 -90°	0.00
2	C1-C2-C3-S4 -109°; C2-C3-S4-S5 62°; C3-S4-S5-C6 94°; S4-S5-C6-C7 -76°; S5-C6-C7-O8 -4°	1.01
3	C1-C2-C3-S4 109°; C2-C3-S4-S5 163°; C3-S4-S5-C6 87°; S4-S5-C6-C7 -82°; S5-C6-C7-O8 92°	4.36
4	C1-C2-C3-S4 113°; C2-C3-S4-S5 -67°; C3-S4-S5-C6 93°; S4-S5-C6-C7 62°; S5-C6-C7-O8 22°	5.54
5	C1-C2-C3-S4 117°; C2-C3-S4-S5 64°; C3-S4-S5-C6 88°; S4-S5-C6-C7 -84°; S5-C6-C7-O8 91°	5.85